## Calculated bond lengths and angles (isolated molecules, atoms numbered as in the SMILES, hydrogens last)

### OCCOB(O)[C@]1(S)C[C@@H](Br)C[C@H](OC(F)(F)F)C1

| bond | length (Å) |
| --- | --- |
| O1-C2 | 1.428 |
| C2-C3 | 1.507 |
| C3-O4 | 1.419 |
| O4-B5 | 1.366 |
| B5-O6 | 1.353 |
| B5-C7 | 1.600 |
| C7-S8 | 1.833 |
| C7-C9 | 1.534 |
| C9-C10 | 1.519 |
| C10-Br11 | 1.954 |
| C10-C12 | 1.518 |
| C12-C13 | 1.519 |
| C13-O14 | 1.460 |
| O14-C15 | 1.333 |
| C15-F16 | 1.339 |
| C15-F17 | 1.325 |
| C15-F18 | 1.339 |
| C13-C19 | 1.520 |
| C19-C7 | 1.532 |
| O1-H20 | 0.958 |
| C2-H21 | 1.091 |
| C2-H22 | 1.092 |
| C3-H23 | 1.093 |
| C3-H24 | 1.089 |
| O6-H25 | 0.969 |
| S8-H26 | 1.341 |
| C9-H27 | 1.095 |
| C9-H28 | 1.088 |
| C10-H29 | 1.086 |
| C12-H30 | 1.092 |
| C12-H31 | 1.089 |
| C13-H32 | 1.090 |
| C19-H33 | 1.094 |
| C19-H34 | 1.088 |

| angle | value (degrees) |
| --- | --- |
| O1-C2-C3 | 108.3 |
| C2-C3-O4 | 113.3 |
| C3-O4-B5 | 123.1 |
| O4-B5-O6 | 125.1 |
| O4-B5-C7 | 115.7 |
| O6-B5-C7 | 119.1 |
| B5-C7-S8 | 102.4 |
| B5-C7-C9 | 112.5 |
| B5-C7-C19 | 112.5 |
| S8-C7-C9 | 109.5 |
| S8-C7-C19 | 109.5 |
| C9-C7-C19 | 110.1 |
| C7-C9-C10 | 110.3 |
| C9-C10-Br11 | 109.5 |

### OCCOB(O)[C@]1(S)C[C@@H](Br)C[C@@H](OC(F)(F)F)C1

| bond | length (Å) |
| --- | --- |
| O1-C2 | 1.428 |
| C2-C3 | 1.508 |
| C3-O4 | 1.419 |
| O4-B5 | 1.367 |
| B5-O6 | 1.356 |
| B5-C7 | 1.589 |
| C7-S8 | 1.839 |
| C7-C9 | 1.531 |
| C9-C10 | 1.519 |
| C10-Br11 | 1.952 |
| C10-C12 | 1.518 |
| C12-C13 | 1.520 |
| C13-O14 | 1.449 |
| O14-C15 | 1.332 |
| C15-F16 | 1.342 |
| C15-F17 | 1.321 |
| C15-F18 | 1.342 |
| C13-C19 | 1.515 |
| C19-C7 | 1.530 |
| O1-H20 | 0.958 |
| C2-H21 | 1.092 |
| C2-H22 | 1.091 |
| C3-H23 | 1.088 |
| C3-H24 | 1.093 |
| O6-H25 | 0.968 |
| S8-H26 | 1.339 |
| C9-H27 | 1.089 |
| C9-H28 | 1.093 |
| C10-H29 | 1.090 |
| C12-H30 | 1.089 |
| C12-H31 | 1.092 |
| C13-H32 | 1.091 |
| C19-H33 | 1.094 |
| C19-H34 | 1.089 |

| angle | value (degrees) |
| --- | --- |
| O1-C2-C3 | 108.2 |
| C2-C3-O4 | 113.5 |
| C3-O4-B5 | 123.9 |
| O4-B5-O6 | 125.1 |
| O4-B5-C7 | 117.0 |
| O6-B5-C7 | 118.0 |
| B5-C7-S8 | 103.1 |
| B5-C7-C9 | 113.6 |
| B5-C7-C19 | 113.6 |
| S8-C7-C9 | 109.9 |
| S8-C7-C19 | 105.8 |
| C9-C7-C19 | 110.1 |
| C7-C9-C10 | 109.3 |
| C9-C10-Br11 | 109.8 |

### OCCOB(O)[C@H]1C[C@H]2O[C@H](C(O)O)CC[C@]21O

| bond | length (Å) |
| --- | --- |
| O1-C2 | 1.413 |
| C2-C3 | 1.510 |
| C3-O4 | 1.427 |
| O4-B5 | 1.358 |
| B5-O6 | 1.368 |
| B5-C7 | 1.571 |
| C7-C8 | 1.554 |
| C8-C9 | 1.534 |
| C9-O10 | 1.421 |
| O10-C11 | 1.429 |
| C11-C12 | 1.524 |
| C12-O13 | 1.421 |
| C12-O14 | 1.390 |
| C11-C15 | 1.542 |
| C15-C16 | 1.525 |
| C16-C17 | 1.519 |
| C17-O18 | 1.405 |
| C17-C7 | 1.553 |
| C17-C9 | 1.540 |
| O1-H19 | 0.963 |
| C2-H20 | 1.096 |
| C2-H21 | 1.089 |
| C3-H22 | 1.089 |
| C3-H23 | 1.088 |
| O6-H24 | 0.958 |
| C7-H25 | 1.091 |
| C8-H26 | 1.092 |
| C8-H27 | 1.087 |
| C9-H28 | 1.091 |
| C11-H29 | 1.089 |
| C12-H30 | 1.092 |
| O13-H31 | 0.960 |
| O14-H32 | 0.966 |
| C15-H33 | 1.089 |
| C15-H34 | 1.089 |
| C16-H35 | 1.093 |
| C16-H36 | 1.090 |
| O18-H37 | 0.965 |

| angle | value (degrees) |
| --- | --- |
| O1-C2-C3 | 111.4 |
| C2-C3-O4 | 107.7 |
| C3-O4-B5 | 121.9 |
| O4-B5-O6 | 119.1 |
| O4-B5-C7 | 117.0 |
| O6-B5-C7 | 123.9 |
| B5-C7-C8 | 122.0 |
| B5-C7-C17 | 116.7 |
| C8-C7-C17 | 88.2 |
| C7-C8-C9 | 88.7 |
| C8-C9-O10 | 114.1 |
| C8-C9-C17 | 89.3 |
| O10-C9-C17 | 116.8 |
| C9-O10-C11 | 116.3 |

### OCCOB(O)[C@H]1C[C@H]2O[C@@H](C(O)O)CC[C@]21O

| bond | length (Å) |
| --- | --- |
| O1-C2 | 1.427 |
| C2-C3 | 1.508 |
| C3-O4 | 1.417 |
| O4-B5 | 1.371 |
| B5-O6 | 1.362 |
| B5-C7 | 1.568 |
| C7-C8 | 1.551 |
| C8-C9 | 1.533 |
| C9-O10 | 1.412 |
| O10-C11 | 1.427 |
| C11-C12 | 1.518 |
| C12-O13 | 1.408 |
| C12-O14 | 1.396 |
| C11-C15 | 1.533 |
| C15-C16 | 1.534 |
| C16-C17 | 1.518 |
| C17-O18 | 1.413 |
| C17-C7 | 1.560 |
| C17-C9 | 1.534 |
| O1-H19 | 0.958 |
| C2-H20 | 1.091 |
| C2-H21 | 1.092 |
| C3-H22 | 1.094 |
| C3-H23 | 1.089 |
| O6-H24 | 0.967 |
| C7-H25 | 1.092 |
| C8-H26 | 1.088 |
| C8-H27 | 1.086 |
| C9-H28 | 1.095 |
| C11-H29 | 1.096 |
| C12-H30 | 1.093 |
| O13-H31 | 0.960 |
| O14-H32 | 0.965 |
| C15-H33 | 1.090 |
| C15-H34 | 1.088 |
| C16-H35 | 1.092 |
| C16-H36 | 1.092 |
| O18-H37 | 0.962 |

| angle | value (degrees) |
| --- | --- |
| O1-C2-C3 | 108.3 |
| C2-C3-O4 | 113.7 |
| C3-O4-B5 | 123.2 |
| O4-B5-O6 | 123.9 |
| O4-B5-C7 | 118.4 |
| O6-B5-C7 | 117.6 |
| B5-C7-C8 | 122.1 |
| B5-C7-C17 | 115.6 |
| C8-C7-C17 | 87.8 |
| C7-C8-C9 | 88.8 |
| C8-C9-O10 | 116.0 |
| C8-C9-C17 | 89.4 |
| O10-C9-C17 | 115.1 |
| C9-O10-C11 | 109.1 |

### OCCOB(O)c1ccnc2cccnc12

| bond | length (Å) |
| --- | --- |
| O1-C2 | 1.413 |
| C2-C3 | 1.512 |
| C3-O4 | 1.424 |
| O4-B5 | 1.357 |
| B5-O6 | 1.359 |
| B5-C7 | 1.579 |
| C7:C8 | 1.375 |
| C8:C9 | 1.414 |
| C9:N10 | 1.313 |
| N10:C11 | 1.362 |
| C11:C12 | 1.412 |
| C12:C13 | 1.369 |
| C13:C14 | 1.411 |
| C14:N15 | 1.314 |
| N15:C16 | 1.367 |
| C16:C7 | 1.425 |
| C16:C11 | 1.414 |
| O1-H17 | 0.962 |
| C2-H18 | 1.096 |
| C2-H19 | 1.090 |
| C3-H20 | 1.089 |
| C3-H21 | 1.091 |
| O6-H22 | 0.979 |
| C8-H23 | 1.081 |
| C9-H24 | 1.083 |
| C12-H25 | 1.081 |
| C13-H26 | 1.080 |
| C14-H27 | 1.083 |

| angle | value (degrees) |
| --- | --- |
| O1-C2-C3 | 113.3 |
| C2-C3-O4 | 111.4 |
| C3-O4-B5 | 119.3 |
| O4-B5-O6 | 121.4 |
| O4-B5-C7 | 117.0 |
| O6-B5-C7 | 121.6 |
| B5-C7-C8 | 121.4 |
| B5-C7-C16 | 122.4 |
| C8-C7-C16 | 116.3 |
| C7-C8-C9 | 120.5 |
| C8-C9-N10 | 124.2 |
| C9-N10-C11 | 116.8 |
| N10-C11-C12 | 118.6 |
| N10-C11-C16 | 123.0 |